Geometry and vibrations, calculated (isolated molecules, Å, at the energy minimum):

CSc1cccc2cc(C)[nH]c12, C10H11NS

Vibrational wavenumbers, cm⁻¹: 35, 99, 119, 136, 148, 181, 212, 281, 299, 325, 396, 458, 489, 529, 536, 591, 618, 645, 715, 728, 755, 775, 812, 872, 913, 959, 975, 977, 994, 995, 1016, 1066, 1067, 1163, 1170, 1222, 1229, 1315, 1340, 1353, 1368, 1423, 1430, 1470, 1472, 1490, 1492, 1507, 1526, 1600, 1629, 1655, 3037, 3046, 3097, 3140, 3142, 3147, 3181, 3192, 3204, 3246, 3658
Zero-point energy: 116.7 kcal/mol
Entropy at 298.15 K (vibrations below 60 cm^-1 counted as 60): 440.3 J/(mol K)
Rotational constants (GHz): 1.154, 0.716, 0.473

23
CSc1cccc2cc(C)[nH]c12 C10H11NS
H 1.33 0.68 1.36
C -2.15 -1.06 -0.82
H -3.22 -0.96 -0.95
H -2.80 1.36 0.97
H -1.43 3.00 2.61
H 0.19 3.28 1.97
C -0.06 -0.34 0.16
H 2.55 0.67 -1.35
C -0.48 2.52 2.39
C -0.68 1.40 1.44
N 0.39 0.63 1.02
C -1.45 -0.17 0.01
H -1.98 -2.76 -2.11
H -0.04 2.17 3.33
H 2.67 -0.66 -2.52
C 2.96 -0.32 -1.53
C 0.65 -1.35 -0.49
H 4.05 -0.28 -1.47
C -0.07 -2.21 -1.31
C -1.46 -2.06 -1.47
S 2.40 -1.49 -0.27
C -1.82 0.94 0.84
H 0.46 -3.01 -1.82

CSc1cccc2cc(C=O)[nH]c12, C10H9NOS

Vibrational wavenumbers, cm⁻¹: 40, 84, 102, 118, 161, 188, 213, 233, 303, 339, 375, 424, 503, 537, 545, 586, 603, 651, 656, 721, 759, 774, 785, 830, 878, 924, 963, 978, 981, 996, 1006, 1011, 1064, 1150, 1166, 1218, 1232, 1331, 1335, 1355, 1379, 1395, 1457, 1465, 1473, 1491, 1530, 1572, 1613, 1652, 1725, 2977, 3049, 3143, 3150, 3186, 3195, 3208, 3248, 3643
Zero-point energy: 105.3 kcal/mol
Entropy at 298.15 K (vibrations below 60 cm^-1 counted as 60): 448.6 J/(mol K)
Rotational constants (GHz): 0.982, 0.591, 0.389

22
CSc1cccc2cc(C=O)[nH]c12 C10H9NOS
S 0.90 -2.59 0.35
H -1.71 -1.20 0.38
C 1.27 1.70 -1.31
C -3.50 0.83 0.10
C -2.08 0.80 -0.20
C -0.05 -0.10 -0.34
H 0.17 -1.55 2.41
H 3.32 1.20 -1.64
H 1.94 -1.80 2.38
N -1.33 -0.33 0.05
C 0.97 -2.23 2.12
C 1.06 -0.95 -0.29
C 2.26 -0.45 -0.77
H -4.01 1.77 -0.13
C 0.04 1.22 -0.84
C -1.27 1.78 -0.74
H 1.36 2.70 -1.70
H 0.84 -3.18 2.64
C 2.36 0.86 -1.27
H 3.13 -1.09 -0.75
H -1.59 2.76 -1.03
O -4.09 -0.12 0.58

CSc1cccc2cc(Cc3ccccc3)[nH]c12, C16H15NS

Vibrational wavenumbers, cm⁻¹: 14, 18, 31, 50, 102, 127, 133, 168, 207, 233, 266, 285, 322, 348, 401, 410, 465, 471, 491, 534, 555, 588, 598, 620, 629, 670, 711, 719, 730, 755, 772, 787, 811, 834, 861, 877, 914, 924, 942, 962, 975, 979, 989, 994, 1003, 1007, 1019, 1049, 1067, 1099, 1157, 1163, 1172, 1186, 1199, 1222, 1228, 1232, 1310, 1319, 1338, 1345, 1354, 1363, 1377, 1443, 1470, 1472, 1481, 1491, 1492, 1527, 1532, 1591, 1625, 1634, 1654, 1654, 3038, 3045, 3096, 3138, 3148, 3169, 3173, 3181, 3187, 3192, 3197, 3204, 3208, 3246, 3648
Zero-point energy: 167.9 kcal/mol
Entropy at 298.15 K (vibrations below 60 cm^-1 counted as 60): 530.0 J/(mol K)
Rotational constants (GHz): 0.642, 0.252, 0.203

33
CSc1cccc2cc(Cc3ccccc3)[nH]c12 C16H15NS
H -0.01 3.07 -2.05
C -2.07 -1.75 2.98
H -1.30 1.20 -2.65
H 4.20 2.71 -1.38
C -2.47 -2.90 2.29
H 4.04 0.27 -1.73
C 3.15 0.88 -1.80
C -1.43 -0.75 0.92
H -2.89 -3.73 2.84
H -0.51 -0.23 -3.29
N -0.96 0.16 0.02
S -0.99 0.80 3.14
C 3.25 2.26 -1.60
C -1.53 -1.64 -1.18
C 2.11 3.04 -1.69
H -1.69 -2.30 -2.01
H 1.01 -0.41 3.75
C 1.93 0.30 -2.07
C -1.81 -1.91 0.20
H 1.17 0.35 2.15
H -2.65 -3.89 0.39
C -2.34 -3.00 0.91
H 1.27 1.34 3.62
C 0.77 1.08 -2.17
C -1.53 -0.66 2.31
C 0.87 2.46 -1.98
H 1.85 -0.77 -2.21
H 2.17 4.11 -1.54
C 0.79 0.47 3.16
C -1.02 -0.37 -1.25
C -0.57 0.43 -2.42
H -2.17 -1.70 4.06
H -0.62 1.07 0.26

CSc1cccc2cc(N)[nH]c12, C9H10N2S

Vibrational wavenumbers, cm⁻¹: 41, 102, 135, 149, 183, 205, 225, 282, 331, 348, 396, 452, 514, 533, 537, 590, 617, 651, 717, 725, 740, 754, 787, 800, 877, 907, 960, 973, 977, 994, 1014, 1068, 1122, 1165, 1192, 1220, 1234, 1314, 1345, 1352, 1382, 1464, 1473, 1488, 1492, 1525, 1602, 1627, 1652, 1676, 3046, 3140, 3146, 3181, 3193, 3205, 3250, 3539, 3642, 3644
Zero-point energy: 109.9 kcal/mol
Entropy at 298.15 K (vibrations below 60 cm^-1 counted as 60): 434.3 J/(mol K)
Rotational constants (GHz): 1.152, 0.726, 0.476

22
CSc1cccc2cc(N)[nH]c12 C9H10N2S
C 1.70 -1.12 1.11
H 2.62 -1.31 1.64
C 2.26 0.80 -0.57
C 0.51 -1.76 1.33
C 0.32 1.47 -1.89
C -0.49 0.55 -1.24
H -2.64 0.94 0.68
H -1.34 -1.66 0.31
H -2.60 2.38 -0.36
H 3.30 0.91 -0.33
H 2.29 2.32 -2.08
N 0.18 -2.84 2.14
N -0.47 -1.22 0.53
S -2.20 0.37 -1.63
H -0.61 -2.66 2.74
H -0.10 2.10 -2.66
H -4.00 1.30 -0.40
C 0.10 -0.24 -0.26
C 1.46 -0.14 0.09
C 1.68 1.59 -1.56
H 0.96 -3.14 2.70
C -2.92 1.35 -0.29

CSc1cccc2cc([N+](=O)[O-])[nH]c12, C9H8N2O2S

Vibrational wavenumbers, cm⁻¹: 38, 71, 97, 110, 124, 165, 212, 234, 270, 311, 358, 417, 442, 498, 537, 575, 584, 615, 619, 661, 721, 748, 764, 797, 819, 845, 872, 926, 962, 979, 984, 996, 998, 1064, 1122, 1165, 1198, 1229, 1316, 1332, 1356, 1360, 1406, 1452, 1473, 1474, 1491, 1525, 1567, 1594, 1612, 1656, 3050, 3145, 3151, 3188, 3198, 3210, 3278, 3649
Zero-point energy: 100.9 kcal/mol
Entropy at 298.15 K (vibrations below 60 cm^-1 counted as 60): 462.6 J/(mol K)
Rotational constants (GHz): 0.980, 0.450, 0.323

22
CSc1cccc2cc([N+](=O)[O-])[nH]c12 C9H8N2O2S
S 0.04 1.98 -1.93
N 1.28 -0.47 -0.30
H 1.97 -0.01 -0.86
O 3.02 -3.04 1.32
C -2.07 -1.15 0.73
C -0.07 -0.22 -0.28
H -2.75 1.55 -1.22
H 1.24 2.61 0.08
C -0.68 -1.19 0.55
C -0.79 0.79 -0.92
C 0.60 3.12 -0.64
H 0.28 -2.90 1.69
C -2.79 -0.17 0.09
H -3.87 -0.12 0.21
N 2.84 -2.06 0.61
O 3.72 -1.45 0.00
C -2.16 0.79 -0.73
C 0.35 -2.05 1.03
H -0.25 3.55 -0.13
C 1.51 -1.57 0.48
H -2.57 -1.88 1.36
H 1.16 3.90 -1.14

Cc1cc2cccc(C(N)=O)c2[nH]1, C10H10N2O

Vibrational wavenumbers, cm⁻¹: 53, 112, 130, 144, 166, 256, 283, 309, 322, 364, 407, 461, 484, 542, 566, 575, 597, 619, 643, 675, 746, 748, 753, 788, 827, 880, 907, 973, 986, 997, 1018, 1066, 1077, 1107, 1171, 1175, 1220, 1243, 1320, 1339, 1375, 1412, 1424, 1436, 1482, 1490, 1508, 1532, 1606, 1621, 1644, 1657, 1727, 3040, 3102, 3143, 3179, 3187, 3205, 3251, 3609, 3628, 3744
Zero-point energy: 115.9 kcal/mol
Entropy at 298.15 K (vibrations below 60 cm^-1 counted as 60): 431.9 J/(mol K)
Rotational constants (GHz): 1.232, 0.721, 0.457

23
Cc1cc2cccc(C(N)=O)c2[nH]1 C10H10N2O
C -1.39 0.09 0.08
H 3.16 -0.36 -2.50
N -3.44 0.94 -0.91
C 2.15 -0.02 -0.65
C 3.28 0.22 -1.58
H -3.07 -0.30 1.36
H 4.21 -0.07 -1.11
N 0.85 0.28 -1.01
C -1.25 -0.86 2.32
C -2.11 0.68 -1.07
C 0.13 -0.97 2.23
H 3.34 1.27 -1.86
C -2.00 -0.34 1.26
H -3.88 1.45 -1.66
O -1.55 0.91 -2.14
C 0.78 -0.56 1.06
H 3.01 -0.86 1.17
H -3.84 1.00 0.00
C 0.00 -0.04 0.00
H 0.70 -1.38 3.06
H 0.52 0.64 -1.89
H -1.76 -1.19 3.21
C 2.14 -0.54 0.62